**Calculated conformers (isolated molecules, atoms numbered as in the SMILES, hydrogens last, machine-learned potential, ±0.004 eV)**

S/C=C/C=C\C=C/C1CCC1:

conformer: shape | relative energy (eV)
1: H12-S1-C2-C3 -2°; C2-C3-C4-C5 180°; C4-C5-C6-C7 180°; C6-C7-C8-C9 130° | 0.000
2: H12-S1-C2-C3 163°; C2-C3-C4-C5 -179°; C4-C5-C6-C7 -179°; C6-C7-C8-C9 -127° | 0.011
3: H12-S1-C2-C3 0°; C2-C3-C4-C5 -180°; C4-C5-C6-C7 179°; C6-C7-C8-C9 178° | 0.075
4: H12-S1-C2-C3 -175°; C2-C3-C4-C5 173°; C4-C5-C6-C7 -52°; C6-C7-C8-C9 -132° | 0.076
5: H12-S1-C2-C3 179°; C2-C3-C4-C5 -180°; C4-C5-C6-C7 179°; C6-C7-C8-C9 178° | 0.088

S/C=C/C=C/C=C/CCl:

1: H10-S1-C2-C3 0°; C2-C3-C4-C5 -179°; C4-C5-C6-C7 -179°; C6-C7-C8-Cl9 117° | 0.000
2: H10-S1-C2-C3 -178°; C2-C3-C4-C5 179°; C4-C5-C6-C7 179°; C6-C7-C8-Cl9 -117° | 0.013
3: H10-S1-C2-C3 0°; C2-C3-C4-C5 -180°; C4-C5-C6-C7 180°; C6-C7-C8-Cl9 0° | 0.037
4: H10-S1-C2-C3 180°; C2-C3-C4-C5 -180°; C4-C5-C6-C7 180°; C6-C7-C8-Cl9 0° | 0.048
5: H10-S1-C2-C3 0°; C2-C3-C4-C5 -179°; C4-C5-C6-C7 29°; C6-C7-C8-Cl9 115° | 0.133